# Computed electron affinities of radicals (gas phase, 298.15 K, machine-learned potential, ±0.5 kcal/mol)

radical                           anion                              electron affinity (kcal/mol)
[NH]CC1CCC(c2ccc(C(F)(F)F)cc2)C1  [NH-]CC1CCC(c2ccc(C(F)(F)F)cc2)C1  30.7
[C]#Cc1ccc(N)cn1                  [C-]#Cc1ccc(N)cn1                  70.7
C#Cc1ccc([NH])cn1                 C#Cc1ccc([NH-])cn1                 50.9
CN(C)C[N]C(=O)NCCN                CN(C)C[N-]C(=O)NCCN                59.8
CN(C)CNC(=O)[N]CCN                CN(C)CNC(=O)[N-]CCN                60.2
O=C([N]CS)c1cccc(S)c1             O=C([N-]CS)c1cccc(S)c1             77.9
O=C(NC[S])c1cccc(S)c1             O=C(NC[S-])c1cccc(S)c1             61.8
O=C(NCS)c1cccc([S])c1             O=C(NCS)c1cccc([S-])c1             63.4
O=[N+]([O-])c1ncc([S])cn1         O=[N+]([O-])c1ncc([S-])cn1         82.4
[CH2]C(=O)C1CC(C2CC2)CO1          [CH2-]C(=O)C1CC(C2CC2)CO1          46.3
CC(=O)[C]1CC(C2CC2)CO1            CC(=O)[C-]1CC(C2CC2)CO1            25.8
[CH2]C(=O)CC1CCC=C1c1ccc(Cl)cc1   [CH2-]C(=O)CC1CCC=C1c1ccc(Cl)cc1   49.7
CC(=O)[CH]C1CCC=C1c1ccc(Cl)cc1    CC(=O)[CH-]C1CCC=C1c1ccc(Cl)cc1    50.1
[CH2]C(=O)Oc1nc(C2CC2)co1         [CH2-]C(=O)Oc1nc(C2CC2)co1         56.0